## Proton affinities (calculated, isolated molecules, 298.15 K, from a machine-learned potential, ±2 kJ/mol)

### CSCC(O)CCO

ion formed	atom	proton affinity (kJ/mol)
CSCC([OH2+])CCO	O	885.8
C[SH+]CC(O)CCO	S	877.1

### CSCC(O)CF

ion formed	atom	proton affinity (kJ/mol)
C[SH+]CC(O)CF	S	843.4
CSCC([OH2+])CF	O	815.3

### CSCC(O)CN(C)C

ion formed	atom	proton affinity (kJ/mol)
CSCC(O)C[NH+](C)C	N	979.3
C[SH+]CC(O)CN(C)C	S	875.0

### CSCC(O)CNC(C)=O

ion formed	atom	proton affinity (kJ/mol)
CSCC(O)CNC(C)=[OH+]	O	930.4
C[SH+]CC(O)CNC(C)=O	S	875.5

### CSCC(O)COC(C)=O

ion formed	atom	proton affinity (kJ/mol)
CSCC(O)COC(C)=[OH+]	O	889.2
C[SH+]CC(O)COC(C)=O	S	867.2
CSCC(O)C[OH+]C(C)=O	O	795.3

### CSCC(O)COP(=O)(O)O

ion formed	atom	proton affinity (kJ/mol)
CSCC(O)COP(O)(O)=[OH+]	O	900.7
C[SH+]CC(O)COP(=O)(O)O	S	851.2
CSCC(O)C[OH+]P(=O)(O)O	O	773.8